**Reaction enthalpies from bond strengths, computed (gas phase, 298.15 K, bond dissociation enthalpies in kcal/mol, from a machine-learned potential, ±0.4 kcal/mol)**

NCN=CCBr + C → CN=CCBr + CN; broken N-C in NCN=CCBr 72.5, C-H in C 104.7; formed N-C in CN=CCBr 76.2, C-H in CN 92.7; ΔH 177.2 - 168.9 = 8.3 kcal/mol